Reaction enthalpies from bond strengths (calculated, gas phase, 298.15 K, bond dissociation enthalpies in kcal/mol, ±0.6 kcal/mol)

CSc1cccc(C(=O)OCOC(C)=O)c1 + F -> CC(=O)F + CSc1cccc(C(=O)OCO)c1; broken C-O in CSc1cccc(C(=O)OCOC(C)=O)c1 96.8, F-H in F 136.3; formed C-F in CC(=O)F 121.7, O-H in CSc1cccc(C(=O)OCO)c1 107.6; ΔH 233.1 - 229.3 = 3.8 kcal/mol

CSc1cccc(C(=O)OC[N+](=O)[O-])c1 + [H][H] -> O=C(OC[N+](=O)[O-])c1ccccc1 + CS; broken C-S in CSc1cccc(C(=O)OC[N+](=O)[O-])c1 87.1, H-H in [H][H] 104.1; formed C-H in O=C(OC[N+](=O)[O-])c1ccccc1 113.3, S-H in CS 86.1; ΔH 191.2 - 199.4 = -8.2 kcal/mol

Cc1cccc(C(=O)OCBr)c1 + OO -> O=C(OCBr)c1cccc(O)c1 + CO; broken C-C in Cc1cccc(C(=O)OCBr)c1 103.9, O-O in OO 50.1; formed C-O in O=C(OCBr)c1cccc(O)c1 110.3, C-O in CO 91.8; ΔH 154.0 - 202.1 = -48.1 kcal/mol